Electron affinities of radicals, computed (isolated molecules, 298.15 K, from a machine-learned potential, ±0.02 eV):

radical: anion; electron affinity (eV)
- [NH]c1cc(C2CC2)oc1C1CC1: [NH-]c1cc(C2CC2)oc1C1CC1; 1.014
- [NH]c1oc(CO)cc1O: [NH-]c1oc(CO)cc1O; 1.279
- Nc1oc(CO)cc1[O]: Nc1oc(CO)cc1[O-]; 1.473
- [NH]c1cc(Cc2ccccc2)c(S)o1: [NH-]c1cc(Cc2ccccc2)c(S)o1; 1.659
- [NH]c1cc([N+](=O)[O-])c(N)o1: [NH-]c1cc([N+](=O)[O-])c(N)o1; 1.833
- Nc1cc(Cc2ccccc2)c([S])o1: Nc1cc(Cc2ccccc2)c([S-])o1; 1.987
- Nc1oc(C[O])cc1O: Nc1oc(C[O-])cc1O; 2.088
- [NH]c1oc(N)cc1[N+](=O)[O-]: [NH-]c1oc(N)cc1[N+](=O)[O-]; 2.430